Computed bond dissociation enthalpies (isolated molecules, 298.15 K, some bonds left out, from a machine-learned potential, ±0.6 kcal/mol)

COc1occ([N+](=O)[O-])c1CCCC1CCCSCC1:

| bond | radicals formed | bond dissociation enthalpy (kcal/mol) |
| --- | --- | --- |
| C-O | [CH3] (methyl radical) + [O]c1occ([N+](=O)[O-])c1CCCC1CCCSCC1 | 44.6 |
| C-O | C[O] (methoxy radical) + O=[N+]([O-])c1co[c]c1CCCC1CCCSCC1 | 108.6 |
| C-C | COc1[c]c([N+](=O)[O-])co1 + [CH2]CCC1CCCSCC1 | 112.1 |
| C-C | [CH2]c1c([N+](=O)[O-])coc1OC + [CH2]CC1CCCSCC1 | 77.4 |
| C-C | [CH2]Cc1c([N+](=O)[O-])coc1OC + [CH2]C1CCCSCC1 | 89.4 |
| C-C | [CH2]CCc1c([N+](=O)[O-])coc1OC + [CH]1CCCSCC1 | 84.8 |
| C-H | [CH2]Oc1occ([N+](=O)[O-])c1CCCC1CCCSCC1 + [H] (hydrogen atom) | 98.2 |
| C-H | COc1o[c]c([N+](=O)[O-])c1CCCC1CCCSCC1 + [H] (hydrogen atom) | 121.6 |
| C-H | COc1occ([N+](=O)[O-])c1[CH]CCC1CCCSCC1 + [H] (hydrogen atom) | 90.7 |
| C-H | COc1occ([N+](=O)[O-])c1C[CH]CC1CCCSCC1 + [H] (hydrogen atom) | 97.9 |
| C-H | COc1occ([N+](=O)[O-])c1CC[CH]C1CCCSCC1 + [H] (hydrogen atom) | 98.8 |
| C-H | COc1occ([N+](=O)[O-])c1CCC[C]1CCCSCC1 + [H] (hydrogen atom) | 95.2 |
| C-H | COc1occ([N+](=O)[O-])c1CCCC1[CH]CCSCC1 + [H] (hydrogen atom) | 96.3 |
| C-H | COc1occ([N+](=O)[O-])c1CCCC1C[CH]CSCC1 + [H] (hydrogen atom) | 94.3 |
| C-H | COc1occ([N+](=O)[O-])c1CCCC1CC[CH]SCC1 + [H] (hydrogen atom) | 91.2 |
| C-H | COc1occ([N+](=O)[O-])c1CCCC1C[CH]SCCC1 + [H] (hydrogen atom) | 90.0 |
| C-H | COc1occ([N+](=O)[O-])c1CCCC1[CH]CSCCC1 + [H] (hydrogen atom) | 96.8 |

COc1oncc1NC(=O)Nc1ccc(C(N)=O)c(NN)c1:

| bond | radicals formed | bond dissociation enthalpy (kcal/mol) |
| --- | --- | --- |
| C-O | [CH3] (methyl radical) + NNc1cc(NC(=O)Nc2cnoc2[O])ccc1C(N)=O | 42.9 |
| C-O | C[O] (methoxy radical) + NNc1cc(NC(=O)Nc2[c]onc2)ccc1C(N)=O | 109.8 |
| C-N | COc1[c]cno1 + [NH]C(=O)Nc1ccc(C(N)=O)c(NN)c1 | 109.5 |
| C-N | COc1oncc1[NH] + NNc1cc(N[C]=O)ccc1C(N)=O | 77.4 |
| C-N | COc1oncc1N[C]=O + [NH]c1ccc(C(N)=O)c(NN)c1 | 84.1 |
| C-N | COc1oncc1NC([NH])=O + NNc1c[c]ccc1C(N)=O | 104.9 |
| C-C | COc1oncc1NC(=O)Nc1cc[c]c(NN)c1 + N[C]=O | 104.9 |
| C-N | COc1oncc1NC(=O)Nc1ccc([C]=O)c(NN)c1 + [NH2] (amino radical) | 97.4 |
| C-N | COc1oncc1NC(=O)Nc1c[c]c(C(N)=O)cc1 + [NH]N | 86.8 |
| N-N | COc1oncc1NC(=O)Nc1ccc(C(N)=O)c([NH])c1 + [NH2] (amino radical) | 59.2 |
| C-H | [CH2]Oc1oncc1NC(=O)Nc1ccc(C(N)=O)c(NN)c1 + [H] (hydrogen atom) | 99.6 |
| C-H | COc1on[c]c1NC(=O)Nc1ccc(C(N)=O)c(NN)c1 + [H] (hydrogen atom) | 117.8 |
| N-H | COc1oncc1[N]C(=O)Nc1ccc(C(N)=O)c(NN)c1 + [H] (hydrogen atom) | 83.1 |
| N-H | COc1oncc1NC(=O)[N]c1ccc(C(N)=O)c(NN)c1 + [H] (hydrogen atom) | 92.7 |
| C-H | COc1oncc1NC(=O)Nc1[c]cc(C(N)=O)c(NN)c1 + [H] (hydrogen atom) | 113.5 |
| C-H | COc1oncc1NC(=O)Nc1c[c]c(C(N)=O)c(NN)c1 + [H] (hydrogen atom) | 110.1 |
| N-H | COc1oncc1NC(=O)Nc1ccc(C([NH])=O)c(NN)c1 + [H] (hydrogen atom) | 109.4 |
| N-H | COc1oncc1NC(=O)Nc1ccc(C(N)=O)c([N]N)c1 + [H] (hydrogen atom) | 77.3 |
| N-H | COc1oncc1NC(=O)Nc1ccc(C(N)=O)c(N[NH])c1 + [H] (hydrogen atom) | 78.7 |
| C-H | COc1oncc1NC(=O)Nc1[c]c(NN)c(C(N)=O)cc1 + [H] (hydrogen atom) | 110.0 |

COc1sc(Br)nc1N(C)C:

| bond | radicals formed | bond dissociation enthalpy (kcal/mol) |
| --- | --- | --- |
| C-O | [CH3] (methyl radical) + CN(C)c1nc(Br)sc1[O] | 37.4 |
| C-O | C[O] (methoxy radical) + CN(C)c1[c]sc(Br)n1 | 90.4 |
| C-Br | COc1s[c]nc1N(C)C + [Br] (bromine atom) | 77.2 |
| C-N | COc1[c]nc(Br)s1 + C[N]C | 97.2 |
| C-N | C[N]c1nc(Br)sc1OC + [CH3] (methyl radical) | 64.7 |
| C-H | [CH2]Oc1sc(Br)nc1N(C)C + [H] (hydrogen atom) | 98.7 |
| C-H | [CH2]N(C)c1nc(Br)sc1OC + [H] (hydrogen atom) | 91.9 |

CP(C)C(=NO)c1[nH]c(C(=O)Oc2ccccc2)nc1Cl:

| bond | radicals formed | bond dissociation enthalpy (kcal/mol) |
| --- | --- | --- |
| C-P | [CH3] (methyl radical) + C[P]C(=NO)c1[nH]c(C(=O)Oc2ccccc2)nc1Cl | 72.2 |
| C-P | C[P]C + O=C(Oc1ccccc1)c1nc(Cl)c([C]=NO)[nH]1 | 78.8 |
| N-O | CP(C)C(=[N])c1[nH]c(C(=O)Oc2ccccc2)nc1Cl + [OH] (hydroxyl radical) | 59.9 |
| C-C | CP(C)[C]=NO + O=C(Oc1ccccc1)c1nc(Cl)[c][nH]1 | 115.5 |
| C-O | CP(C)C(=NO)c1[nH]c([C]=O)nc1Cl + [O]c1ccccc1 (phenoxy radical) | 77.7 |
| C-O | CP(C)C(=NO)c1[nH]c(C([O])=O)nc1Cl + [c]1ccccc1 (phenyl radical) | 102.9 |
| C-Cl | CP(C)C(=NO)c1[c]nc(C(=O)Oc2ccccc2)[nH]1 + [Cl] (chlorine atom) | 97.1 |
| C-H | [CH2]P(C)C(=NO)c1[nH]c(C(=O)Oc2ccccc2)nc1Cl + [H] (hydrogen atom) | 98.3 |
| O-H | CP(C)C(=N[O])c1[nH]c(C(=O)Oc2ccccc2)nc1Cl + [H] (hydrogen atom) | 83.6 |
| N-H | CP(C)C(=NO)C1=C(Cl)N=C(C(=O)Oc2ccccc2)[N]1 + [H] (hydrogen atom) | 99.8 |
| C-H | CP(C)C(=NO)c1[nH]c(C(=O)Oc2[c]cccc2)nc1Cl + [H] (hydrogen atom) | 113.6 |
| C-H | CP(C)C(=NO)c1[nH]c(C(=O)Oc2c[c]ccc2)nc1Cl + [H] (hydrogen atom) | 112.9 |
| C-H | CP(C)C(=NO)c1[nH]c(C(=O)Oc2cc[c]cc2)nc1Cl + [H] (hydrogen atom) | 113.4 |

CP(C)C(C(=O)O)C(=O)n1cnc(Br)n1:

| bond | radicals formed | bond dissociation enthalpy (kcal/mol) |
| --- | --- | --- |
| C-P | [CH3] (methyl radical) + C[P]C(C(=O)O)C(=O)n1cnc(Br)n1 | 75.2 |
| C-P | C[P]C + O=C(O)[CH]C(=O)n1cnc(Br)n1 | 67.4 |
| C-C | CP(C)[CH]C(=O)n1cnc(Br)n1 + O=[C]O | 75.9 |
| C-O | CP(C)C([C]=O)C(=O)n1cnc(Br)n1 + [OH] (hydroxyl radical) | 108.4 |
| C-C | CP(C)[CH]C(=O)O + O=[C]n1cnc(Br)n1 | 80.9 |
| C-N | CP(C)C([C]=O)C(=O)O + BrC1=N[N]C=N1 | 92.5 |
| C-Br | CP(C)C(C(=O)O)C(=O)n1cn[c]n1 + [Br] (bromine atom) | 83.9 |
| C-H | [CH2]P(C)C(C(=O)O)C(=O)n1cnc(Br)n1 + [H] (hydrogen atom) | 97.9 |
| C-H | CP(C)[C](C(=O)O)C(=O)n1cnc(Br)n1 + [H] (hydrogen atom) | 87.9 |
| O-H | CP(C)C(C([O])=O)C(=O)n1cnc(Br)n1 + [H] (hydrogen atom) | 110.4 |
| C-H | CP(C)C(C(=O)O)C(=O)n1[c]nc(Br)n1 + [H] (hydrogen atom) | 120.2 |

CP(C)C(CO)c1ncnn1C#N:

| bond | radicals formed | bond dissociation enthalpy (kcal/mol) |
| --- | --- | --- |
| C-P | [CH3] (methyl radical) + C[P]C(CO)c1ncnn1C#N | 75.7 |
| C-P | C[P]C + N#Cn1ncnc1[CH]CO | 64.5 |
| C-C | CP(C)[CH]c1ncnn1C#N + [CH2]O | 74.2 |
| C-O | [CH2]C(c1ncnn1C#N)P(C)C + [OH] (hydroxyl radical) | 94.9 |
| C-C | CP(C)[CH]CO + N#Cn1[c]ncn1 | 113.3 |
| C-N | CP(C)C(CO)C1=NC=N[N]1 + [C]#N | 105.6 |
| C-H | [CH2]P(C)C(CO)c1ncnn1C#N + [H] (hydrogen atom) | 98.1 |
| C-H | CP(C)[C](CO)c1ncnn1C#N + [H] (hydrogen atom) | 89.6 |
| C-H | CP(C)C([CH]O)c1ncnn1C#N + [H] (hydrogen atom) | 93.5 |
| O-H | CP(C)C(C[O])c1ncnn1C#N + [H] (hydrogen atom) | 107.3 |
| C-H | CP(C)C(CO)c1n[c]nn1C#N + [H] (hydrogen atom) | 119.3 |

CP(C)C(N)C(=O)Nc1ncnc(C#N)n1:

| bond | radicals formed | bond dissociation enthalpy (kcal/mol) |
| --- | --- | --- |
| C-P | [CH3] (methyl radical) + C[P]C(N)C(=O)Nc1ncnc(C#N)n1 | 75.2 |
| C-P | C[P]C + N#Cc1ncnc(NC(=O)[CH]N)n1 | 50.2 |
| C-N | CP(C)[CH]C(=O)Nc1ncnc(C#N)n1 + [NH2] (amino radical) | 74.1 |
| C-C | CP(C)[CH]N + N#Cc1ncnc(N[C]=O)n1 | 79.6 |
| C-N | CP(C)C(N)[C]=O + N#Cc1ncnc([NH])n1 | 97.8 |
| C-N | CP(C)C(N)C([NH])=O + N#Cc1n[c]ncn1 | 116.8 |
| C-C | CP(C)C(N)C(=O)Nc1n[c]ncn1 + [C]#N | 122.3 |
| C-H | [CH2]P(C)C(N)C(=O)Nc1ncnc(C#N)n1 + [H] (hydrogen atom) | 98.4 |
| C-H | CP(C)[C](N)C(=O)Nc1ncnc(C#N)n1 + [H] (hydrogen atom) | 78.8 |
| N-H | CP(C)C([NH])C(=O)Nc1ncnc(C#N)n1 + [H] (hydrogen atom) | 96.4 |
| C-H | CP(C)C(N)C(=O)Nc1n[c]nc(C#N)n1 + [H] (hydrogen atom) | 108.9 |

CP(C)C(N)c1ccc2ccccc2c1Cl:

| bond | radicals formed | bond dissociation enthalpy (kcal/mol) |
| --- | --- | --- |
| C-P | [CH3] (methyl radical) + C[P]C(N)c1ccc2ccccc2c1Cl | 74.5 |
| C-P | C[P]C + N[CH]c1ccc2ccccc2c1Cl | 52.6 |
| C-N | CP(C)[CH]c1ccc2ccccc2c1Cl + [NH2] (amino radical) | 71.0 |
| C-C | CP(C)[CH]N + Clc1[c]ccc2ccccc12 | 94.3 |
| C-Cl | CP(C)C(N)c1[c]c2ccccc2cc1 + [Cl] (chlorine atom) | 96.2 |
| C-H | [CH2]P(C)C(N)c1ccc2ccccc2c1Cl + [H] (hydrogen atom) | 97.4 |
| C-H | CP(C)[C](N)c1ccc2ccccc2c1Cl + [H] (hydrogen atom) | 84.0 |
| N-H | CP(C)C([NH])c1ccc2ccccc2c1Cl + [H] (hydrogen atom) | 98.8 |
| C-H | CP(C)C(N)c1[c]cc2ccccc2c1Cl + [H] (hydrogen atom) | 112.4 |
| C-H | CP(C)C(N)c1c[c]c2ccccc2c1Cl + [H] (hydrogen atom) | 113.2 |
| C-H | CP(C)C(N)c1ccc2[c]cccc2c1Cl + [H] (hydrogen atom) | 113.2 |
| C-H | CP(C)C(N)c1ccc2c[c]ccc2c1Cl + [H] (hydrogen atom) | 113.0 |
| C-H | CP(C)C(N)c1ccc2cc[c]cc2c1Cl + [H] (hydrogen atom) | 112.8 |
| C-H | CP(C)C(N)c1ccc2ccc[c]c2c1Cl + [H] (hydrogen atom) | 113.1 |